Reaction energies, calculated (isolated molecules, 298.15 K, machine-learned potential, ±1 kcal/mol)

reaction,type,heat of reaction (kcal/mol),Gibbs energy of reaction (kcal/mol),log10 K
CC(=O)Oc1ccc2ccc(CN)nc2c1 + ClCl -> CC(=O)Oc1ccc2ccc(CN)nc2c1Cl + Cl,chlorination of the aromatic ring,-26.8,-26.0,19.1
CC(=O)Oc1ccc2ccc(CN)nc2c1 + O[N+](=O)[O-] -> CC(=O)Oc1ccc2ccc(CN)nc2c1[N+](=O)[O-] + O,nitration of the aromatic ring with nitric acid,-23.3,-21.9,16.1